**Reaction enthalpies from bond strengths, computed (gas phase, 298.15 K, bond dissociation enthalpies in kJ/mol, ±2 kJ/mol)**

CPNC(C)=O + chloromethane (CCl) -> methane (C) + CC(=O)NPCCl
Broken: H-C in CPNC(C)=O 416.9, C-Cl in chloromethane (CCl) 349.7
Formed: H-C in methane (C) 438.0, C-Cl in CC(=O)NPCCl 337.0
ΔH = 766.6 - 775.0 = -8.4 kJ/mol

CPOc1ccccc1 + hydrogen chloride (Cl) -> chlorobenzene (Clc1ccccc1) + CPO
Broken: C-O in CPOc1ccccc1 304.8, Cl-H in hydrogen chloride (Cl) 431.1
Formed: C-Cl in chlorobenzene (Clc1ccccc1) 405.4, O-H in CPO 332.8
ΔH = 735.9 - 738.2 = -2.3 kJ/mol